Calculated positions (Å), relaxed positions (Å), forces (eV/Å, ±0.009) and work on the way back, half of force times distance (eV), distorted molecules. Atoms in the order of the SMILES, hydrogens last

**COc1ccc(C(=O)/C=C\[C@@H](O)[S@](C)=O)cc1**

atom x y z x0 y0 z0 Fx Fy Fz work
C1 -1.75 -3.44 4.57 -1.75 -3.48 4.61 -2.88 -1.93 1.22 0.06
O2 -1.88 -3.59 3.19 -1.86 -3.61 3.20 -1.52 -3.23 2.46 0.03
C3 -1.43 -2.70 2.45 -1.35 -2.62 2.44 4.17 8.11 -0.67 0.49
C4 -0.75 -1.37 2.96 -0.75 -1.46 2.96 -4.59 -9.35 3.15 0.42
C5 -0.30 -0.55 2.14 -0.26 -0.50 2.08 4.26 7.37 -5.68 0.44
C6 -0.36 -0.65 0.72 -0.36 -0.67 0.70 -1.14 -2.60 -1.21 0.04
C7 0.23 0.47 -0.18 0.21 0.38 -0.17 -7.01 -8.44 -0.19 0.45
O8 0.93 1.23 0.25 0.93 1.26 0.29 6.61 7.33 3.72 0.18
C9 -0.22 0.42 -1.52 -0.10 0.35 -1.62 3.68 1.55 -6.59 0.50
C10 0.71 0.92 -2.56 0.67 0.94 -2.55 -2.56 -0.17 4.32 0.07
C11 1.99 1.74 -2.31 1.93 1.70 -2.33 -3.19 -1.76 1.79 0.11
O12 2.65 1.69 -3.46 2.71 1.67 -3.48 2.55 0.39 -1.75 0.09
S13 1.60 3.51 -2.02 1.63 3.50 -1.95 -0.08 0.24 1.90 0.06
C14 0.40 3.86 -3.30 0.47 3.83 -3.28 2.49 -3.18 -0.73 0.13
O15 2.92 4.09 -2.39 2.93 4.09 -2.41 0.03 0.22 -0.61 0.01
C16 -0.97 -1.92 0.18 -0.97 -1.83 0.20 2.39 6.43 1.24 0.30
C17 -1.45 -2.76 1.11 -1.45 -2.79 1.06 -2.31 -4.54 -2.53 0.13
H18 -2.31 -2.61 5.00 -2.30 -2.60 4.96 -0.09 0.28 -0.46 0.01
H19 -0.80 -3.44 4.99 -0.71 -3.41 4.92 2.15 0.20 -0.01 0.10
H20 -2.23 -4.38 4.94 -2.19 -4.38 5.03 0.29 0.79 -0.04 0.00
H21 -0.62 -1.39 4.00 -0.67 -1.31 4.02 0.24 0.72 1.49 0.04
H22 0.26 0.40 2.49 0.21 0.39 2.46 -0.94 -1.49 -0.36 0.04
H23 -0.98 -0.20 -1.96 -0.98 -0.18 -1.95 -0.52 0.01 0.53 0.00
H24 0.35 0.87 -3.58 0.39 0.86 -3.59 0.34 -0.18 -0.18 0.01
H25 2.51 1.41 -1.35 2.47 1.36 -1.44 -0.41 0.48 -1.29 0.05
H26 3.29 2.44 -3.40 3.29 2.45 -3.42 -0.06 -0.25 -0.36 0.00
H27 0.41 4.85 -3.38 0.38 4.92 -3.33 -0.51 3.98 -0.01 0.15
H28 0.81 3.48 -4.22 0.88 3.44 -4.21 0.05 -0.35 -0.44 0.01
H29 -0.49 3.39 -3.07 -0.49 3.39 -3.05 -1.81 -0.54 0.53 0.01
H30 -1.11 -1.96 -0.89 -1.04 -1.99 -0.86 -0.03 -0.71 -0.08 0.01
H31 -1.94 -3.66 0.64 -1.91 -3.70 0.69 0.39 0.64 0.84 0.01

Sum of the work: 3.96 eV. Energy above the relaxed shape: 4.01 eV

**N#C[C@@](O)(CCO)C[N+](=O)[O-]**

atom x y z x0 y0 z0 Fx Fy Fz work
N1 -1.56 2.21 -0.45 -1.45 2.25 -0.50 9.09 -8.36 -0.61 0.35
C2 -0.51 1.27 -0.51 -0.59 1.48 -0.45 -15.14 14.39 -0.09 2.11
C3 0.48 0.44 -0.34 0.49 0.47 -0.36 3.94 -4.20 -0.23 -0.04
O4 1.67 0.90 -0.92 1.67 0.94 -0.97 0.28 0.03 -1.92 0.05
C5 0.79 0.40 1.14 0.85 0.24 1.11 1.36 -6.53 2.49 0.53
C6 -0.39 -0.02 2.25 -0.30 0.08 2.08 4.30 9.14 -2.40 0.85
O7 -0.90 -1.08 1.73 -1.00 -1.12 1.77 -6.36 -4.88 2.83 0.47
C8 -0.13 -0.88 -1.07 0.02 -0.84 -0.99 8.85 1.09 -1.33 0.63
N9 -0.53 -0.60 -2.48 -0.42 -0.68 -2.42 -0.68 -3.80 7.65 0.34
O10 0.07 0.22 -2.96 0.14 0.18 -3.09 4.64 7.04 -5.46 0.38
O11 -1.34 -1.29 -2.91 -1.27 -1.44 -2.82 -4.40 -3.32 -2.89 -0.04
H12 1.45 0.93 -1.89 1.49 0.99 -1.91 0.62 0.11 1.32 0.00
H13 1.60 -0.77 1.17 1.51 -0.63 1.16 -1.94 3.57 0.05 0.34
H14 1.34 1.25 1.44 1.44 1.11 1.41 0.55 0.64 0.05 -0.02
H15 0.15 0.06 3.30 0.11 0.03 3.09 -1.54 -0.53 -1.86 0.23
H16 -1.05 1.01 1.90 -0.97 0.95 2.02 0.89 -2.36 2.20 0.24
H17 -1.79 -1.19 2.37 -1.76 -1.19 2.34 3.21 -0.39 -2.98 0.09
H18 0.84 -1.57 -1.06 0.86 -1.54 -1.02 -2.33 1.13 -0.47 -0.02
H19 -0.72 -1.14 -0.38 -0.81 -1.28 -0.46 -5.34 -2.77 3.65 0.29

Sum of the work: 6.80 eV. Energy above the relaxed shape: 7.82 eV

**C=C[C@@H](C#CC)C[C@H](C=C)OC(C)=O**

atom x y z x0 y0 z0 Fx Fy Fz work
C1 -0.07 -1.33 -2.43 -0.07 -1.33 -2.41 -1.43 0.52 0.77 0.01
C2 0.62 -0.24 -2.12 0.65 -0.25 -2.14 2.19 -0.22 -0.93 0.04
C3 0.11 1.07 -1.61 0.11 1.05 -1.58 -0.35 -2.22 3.24 0.07
C4 -1.30 1.03 -1.31 -1.33 1.00 -1.31 -3.33 -0.14 0.35 0.05
C5 -2.50 0.96 -1.05 -2.50 0.96 -1.05 2.40 0.16 -0.19 0.00
C6 -3.92 0.89 -0.70 -3.93 0.89 -0.75 0.02 0.49 -2.12 0.05
C7 0.86 1.53 -0.31 0.88 1.51 -0.32 0.93 -1.78 -1.32 0.03
C8 0.73 0.59 0.86 0.73 0.60 0.88 1.13 0.55 0.50 0.01
C9 1.20 1.24 2.15 1.21 1.23 2.14 -1.68 -0.59 0.23 -0.01
C10 0.40 1.36 3.23 0.45 1.38 3.22 5.71 2.22 0.30 0.16
O11 1.57 -0.59 0.58 1.53 -0.57 0.62 -1.48 0.29 0.78 0.05
C12 0.98 -1.77 0.99 1.00 -1.76 0.97 3.44 -0.06 -2.12 0.06
C13 1.90 -2.89 0.58 1.92 -2.88 0.59 1.14 0.35 0.68 0.02
O14 -0.07 -1.89 1.49 -0.08 -1.89 1.49 -2.38 0.12 1.28 0.01
H15 0.38 -2.22 -2.83 0.39 -2.21 -2.83 0.21 -0.24 -0.13 0.00
H16 -1.15 -1.34 -2.20 -1.14 -1.35 -2.23 0.71 -0.16 -0.35 0.01
H17 1.73 -0.25 -2.32 1.72 -0.25 -2.33 -1.31 0.09 0.29 0.01
H18 0.28 1.79 -2.30 0.29 1.82 -2.34 0.64 2.26 -2.36 0.08
H19 -4.29 1.83 -0.35 -4.28 1.84 -0.34 -0.08 0.34 0.29 0.00
H20 -4.13 0.12 -0.01 -4.13 0.11 -0.02 -0.15 -1.02 1.23 0.00
H21 -4.50 0.64 -1.61 -4.51 0.67 -1.64 0.22 0.18 0.38 0.00
H22 0.51 2.48 -0.06 0.51 2.50 -0.04 -0.49 1.42 0.49 0.02
H23 1.91 1.59 -0.58 1.94 1.61 -0.56 0.22 0.28 0.08 0.01
H24 -0.28 0.30 0.95 -0.31 0.29 0.99 -0.80 -0.52 0.17 0.02
H25 2.19 1.62 2.16 2.24 1.58 2.15 0.95 0.29 0.01 0.02
H26 0.82 1.87 4.16 0.82 1.84 4.12 -0.71 -0.73 -1.27 0.04
H27 -0.52 1.03 3.24 -0.57 1.02 3.23 -4.38 -1.61 0.11 0.12
H28 1.50 -3.84 0.90 1.48 -3.83 0.87 -0.21 -0.24 -0.05 0.00
H29 2.90 -2.76 1.09 2.88 -2.75 1.09 -0.99 -0.04 -0.56 0.01
H30 2.09 -2.87 -0.50 2.10 -2.85 -0.48 -0.14 0.02 0.23 0.00

Sum of the work: 0.88 eV. Energy above the relaxed shape: 0.83 eV

**O=P(O)(O)OC[C@@H](O)C1CCC1**

atom x y z x0 y0 z0 Fx Fy Fz work
O1 3.10 1.47 1.12 3.02 1.48 1.21 -5.78 3.68 0.92 0.29
P2 1.53 2.19 1.31 1.67 2.04 1.28 9.93 -23.35 -7.58 2.56
O3 0.86 1.51 2.47 0.74 1.53 2.43 -1.88 2.19 2.43 0.09
O4 1.50 3.49 1.57 1.57 3.59 1.52 -5.51 14.71 4.60 0.43
O5 0.88 1.70 -0.06 0.87 1.83 -0.07 -3.61 5.86 3.49 0.38
C6 1.13 0.84 -1.01 1.20 0.71 -0.90 5.63 -6.94 13.50 1.39
C7 0.57 -0.71 -0.30 0.67 -0.59 -0.32 6.30 4.25 -2.75 0.60
O8 1.28 -0.75 0.96 1.19 -0.82 0.99 -16.21 -2.20 -0.28 0.80
C9 -0.82 -0.48 -0.19 -0.83 -0.62 -0.21 -1.76 -7.59 -1.99 0.56
C10 -1.67 -0.66 -1.51 -1.65 -0.65 -1.52 0.68 -0.38 1.04 0.00
C11 -2.65 -1.62 -0.86 -2.62 -1.63 -0.83 1.58 0.32 2.44 0.06
C12 -1.45 -1.95 0.32 -1.51 -1.95 0.19 -1.54 2.77 -6.05 0.44
H13 0.62 0.65 2.27 0.62 0.58 2.31 -0.48 -3.07 -0.56 0.10
H14 2.21 3.92 1.30 2.38 4.04 1.27 5.00 3.83 -1.77 0.68
H15 0.86 0.91 -1.84 0.73 0.89 -1.87 -5.54 2.32 -13.14 0.53
H16 2.17 0.76 -0.98 2.28 0.66 -1.02 2.13 -0.73 -0.56 0.16
H17 1.04 -1.36 -1.14 0.99 -1.40 -0.99 -1.45 0.06 1.80 0.17
H18 2.09 -0.67 0.97 2.14 -0.64 0.99 14.10 1.69 -0.77 0.37
H19 -1.23 0.19 0.41 -1.16 0.20 0.43 -0.93 3.33 2.50 0.01
H20 -2.02 0.26 -1.88 -2.04 0.30 -1.89 -0.70 1.11 -0.60 0.03
H21 -1.11 -1.14 -2.29 -1.09 -1.14 -2.32 0.42 -0.23 -0.20 0.01
H22 -3.48 -1.12 -0.38 -3.45 -1.09 -0.36 -0.13 0.60 0.42 0.01
H23 -3.13 -2.40 -1.38 -3.02 -2.45 -1.42 0.15 -1.07 -0.91 0.05
H24 -0.88 -2.74 -0.15 -0.91 -2.80 -0.13 0.43 -0.47 0.67 0.01
H25 -1.83 -2.00 1.24 -1.79 -2.08 1.23 -0.82 -0.71 3.33 0.00

Sum of the work: 9.73 eV. Energy above the relaxed shape: 9.43 eV